## Heats of reaction, computed (gas phase, 298.15 K, ±3 kJ/mol)

| reaction | heat of reaction (kJ/mol) | Gibbs energy of reaction (kJ/mol) | log10 K |
| --- | --- | --- | --- |
| OCCc1cccc(S)c1 → C=Cc1cccc(S)c1 + water (O) | 32.3 | -15.4 | 2.7 |
| COC(=O)CNS(=O)(=O)c1cccc(F)c1 + water (O) → O=C(O)CNS(=O)(=O)c1cccc(F)c1 + methanol (CO) | 24.6 | 18.5 | -3.2 |